Calculated bond strengths (gas phase, 298.15 K, some bonds left out, ±0.02 eV):

C=CC(C)(C)CCO

bond: radicals formed | bond dissociation enthalpy (eV)
C-C: C=C[C](C)C + [CH2]CO | 3.111
C-C: C=C[C](C)CCO + methyl radical ([CH3]) | 3.142
C-C: [CH2]C(C)(C)C=C + [CH2]O | 3.733
C-H: C=CC(C)(C)C[CH]O + hydrogen atom ([H]) | 4.024
C-O: [CH2]CC(C)(C)C=C + hydroxyl radical ([OH]) | 4.031
C-C: vinyl radical ([CH]=C) + C[C](C)CCO | 4.202
C-H: C=CC(C)(C)[CH]CO + hydrogen atom ([H]) | 4.312
C-H: [CH2]C(C)(C=C)CCO + hydrogen atom ([H]) | 4.441
O-H: C=CC(C)(C)CC[O] + hydrogen atom ([H]) | 4.524
C-H: C=[C]C(C)(C)CCO + hydrogen atom ([H]) | 4.630
C-H: [CH]=CC(C)(C)CCO + hydrogen atom ([H]) | 4.761

CC(C)(C)c1ccc2c(C(C)(C)C)c[nH]c2c1

C-C: methyl radical ([CH3]) + C[C](C)c1ccc2c(C(C)(C)C)c[nH]c2c1 | 3.282
C-C: C[C](C)c1c[nH]c2cc(C(C)(C)C)ccc12 + methyl radical ([CH3]) | 3.345
N-H: CC(C)(C)C1=C[N]c2cc(C(C)(C)C)ccc21 + hydrogen atom ([H]) | 3.888
C-C: tert-butyl radical (C[C](C)C) + CC(C)(C)c1c[nH]c2c[c]ccc12 | 4.271
C-H: [CH2]C(C)(C)c1ccc2c(C(C)(C)C)c[nH]c2c1 + hydrogen atom ([H]) | 4.435
C-H: [CH2]C(C)(C)c1c[nH]c2cc(C(C)(C)C)ccc12 + hydrogen atom ([H]) | 4.439
C-C: CC(C)(C)c1ccc2[c]c[nH]c2c1 + tert-butyl radical (C[C](C)C) | 4.621
C-H: CC(C)(C)c1c[c]c2c(C(C)(C)C)c[nH]c2c1 + hydrogen atom ([H]) | 4.837
C-H: CC(C)(C)c1[c]cc2c(C(C)(C)C)c[nH]c2c1 + hydrogen atom ([H]) | 4.838
C-H: CC(C)(C)c1[c]c2[nH]cc(C(C)(C)C)c2cc1 + hydrogen atom ([H]) | 4.857

CC(=O)Oc1cccc(C(=O)CC#N)c1

C-C: CC(=O)Oc1cccc([C]=O)c1 + [CH2]C#N | 3.256
C-O: acetyl radical (C[C]=O) + N#CCC(=O)c1cccc([O])c1 | 3.396
C-H: CC(=O)Oc1cccc(C(=O)[CH]C#N)c1 + hydrogen atom ([H]) | 3.930
C-C: methyl radical ([CH3]) + N#CCC(=O)c1cccc(O[C]=O)c1 | 4.094
C-H: [CH2]C(=O)Oc1cccc(C(=O)CC#N)c1 + hydrogen atom ([H]) | 4.288
C-C: CC(=O)Oc1c[c]ccc1 + N#CC[C]=O | 4.350
C-O: CC([O])=O + N#CCC(=O)c1c[c]ccc1 | 4.355
C-H: CC(=O)Oc1[c]c(C(=O)CC#N)ccc1 + hydrogen atom ([H]) | 4.858
C-C: [CH2]C(=O)c1cccc(OC(C)=O)c1 + [C]#N | 4.868
C-H: CC(=O)Oc1cc[c]c(C(=O)CC#N)c1 + hydrogen atom ([H]) | 4.904
C-H: CC(=O)Oc1c[c]cc(C(=O)CC#N)c1 + hydrogen atom ([H]) | 4.913
C-H: CC(=O)Oc1[c]ccc(C(=O)CC#N)c1 + hydrogen atom ([H]) | 4.955

CC(=O)OOCc1ccco1

O-O: CC([O])=O + [O]Cc1ccco1 | 1.610
C-O: CC(=O)O[O] + [CH2]c1ccco1 | 2.578
C-O: acetyl radical (C[C]=O) + [O]OCc1ccco1 | 3.396
C-H: [CH2]C(=O)OOCc1ccco1 + hydrogen atom ([H]) | 4.292
C-H: CC(=O)OOCc1[c]cco1 + hydrogen atom ([H]) | 5.199
C-H: CC(=O)OOCc1cc[c]o1 + hydrogen atom ([H]) | 5.201
C-H: CC(=O)OOCc1c[c]co1 + hydrogen atom ([H]) | 5.206

CCc1ccc2cc(C)oc2c1

C-C: methyl radical ([CH3]) + [CH2]c1ccc2cc(C)oc2c1 | 3.321
C-H: C[CH]c1ccc2cc(C)oc2c1 + hydrogen atom ([H]) | 3.748
C-H: [CH2]c1cc2ccc(CC)cc2o1 + hydrogen atom ([H]) | 3.750
C-H: [CH2]Cc1ccc2cc(C)oc2c1 + hydrogen atom ([H]) | 4.411
C-C: ethyl radical ([CH2]C) + Cc1cc2cc[c]cc2o1 | 4.435
C-H: CCc1[c]cc2cc(C)oc2c1 + hydrogen atom ([H]) | 4.901
C-H: CCc1c[c]c2cc(C)oc2c1 + hydrogen atom ([H]) | 4.907
C-C: CCc1ccc2c[c]oc2c1 + methyl radical ([CH3]) | 4.913
C-H: CCc1[c]c2oc(C)cc2cc1 + hydrogen atom ([H]) | 4.978
C-H: CCc1ccc2[c]c(C)oc2c1 + hydrogen atom ([H]) | 5.202

CCCCCCCCC

C-C: ethyl radical ([CH2]C) + [CH2]CCCCCC | 3.814
C-C: [CH2]CCC + [CH2]CCCC | 3.820
C-C: [CH2]CC + [CH2]CCCCC | 3.822
C-C: methyl radical ([CH3]) + [CH2]CCCCCCC | 3.849
C-H: CCCC[CH]CCCC + hydrogen atom ([H]) | 4.267
C-H: C[CH]CCCCCCC + hydrogen atom ([H]) | 4.268
C-H: CCC[CH]CCCCC + hydrogen atom ([H]) | 4.276
C-H: CC[CH]CCCCCC + hydrogen atom ([H]) | 4.284
C-H: [CH2]CCCCCCCC + hydrogen atom ([H]) | 4.395

N#CN1CCOC(N)C1

C-N: N#CN1C[CH]OCC1 + amino radical ([NH2]) | 3.971
C-H: N#CN1CCO[C](N)C1 + hydrogen atom ([H]) | 4.143
C-H: N#CN1[CH]C(N)OCC1 + hydrogen atom ([H]) | 4.149
C-H: N#CN1[CH]COC(N)C1 + hydrogen atom ([H]) | 4.154
C-H: N#CN1C[CH]OC(N)C1 + hydrogen atom ([H]) | 4.240
N-H: N#CN1CCOC([NH])C1 + hydrogen atom ([H]) | 4.497
C-N: [C]#N + NC1C[N]CCO1 | 4.758